Reaction thermochemistry (calculated, isolated molecules, 298.15 K, machine-learned potential, ±0.7 kcal/mol)

| reaction | heat of reaction (kcal/mol) |
| --- | --- |
| c1ccc(NCC2CC2)cc1 + O[N+](=O)[O-] ⇌ O=[N+]([O-])c1ccccc1NCC1CC1 + O | -33.0 |
| c1ccc(NCC2CC2)cc1 + ClCl ⇌ ClC(Nc1ccccc1)C1CC1 + Cl | -34.1 |
| c1ccc(NCC2CC2)cc1 + ClCl ⇌ Clc1ccc(NCC2CC2)cc1 + Cl | -29.4 |
| c1ccc(NCC2CC2)cc1 + [H][H] ⇌ CC(C)CNc1ccccc1 | -37.4 |